## Enthalpies of isomers, computed (gas phase, 298.15 K)

### C14H17ClN4O2S (±0.3 kcal/mol)

| isomer | relative enthalpy (kcal/mol) |
| --- | --- |
| CS[C@@]1(Oc2nnc(CO)[nH]2)CCc2cnc(C)cc2[C@@H]1Cl | 0.0 |
| CS[C@@]1(Oc2nnc(CO)[nH]2)CCc2cnc(C)cc2[C@H]1Cl | 2.1 |

### C4H9BrO (±0.3 kcal/mol)

| isomer | relative enthalpy (kcal/mol) |
| --- | --- |
| OCCCCBr | 0.0 |
| CO[C@@H](C)CBr | 7.4 |
| COCCCBr | 8.9 |

### C18H29NO3S2 (±0.3 kcal/mol)

| isomer | relative enthalpy (kcal/mol) |
| --- | --- |
| CS[C@@]12CCO[C@@H]1[C@@H](C[C@@H]1C[C@@H](/C=N\O)[C@H]3CCCC[C@@H]3S1)CO2 | 0.0 |
| CS[C@@]12CCO[C@@H]1[C@@H](C[C@H]1C[C@@H](/C=N/O)[C@H]3CCCC[C@@H]3S1)CO2 | 2.6 |
| CS[C@@]12CCO[C@@H]1[C@@H](C[C@H]1C[C@H](/C=N/O)[C@@H]3CCCC[C@H]3S1)CO2 | 5.2 |
| CS[C@@]12CCO[C@@H]1[C@@H](C[C@H]1C[C@@H](/C=N/O)[C@@H]3CCCC[C@@H]3S1)CO2 | 7.3 |

### C12H16N2O3 (±0.7 kcal/mol)

| isomer | relative enthalpy (kcal/mol) |
| --- | --- |
| CN(Cc1ccc(N)cc1)C(=O)CCC(=O)O | 0.0 |
| CN(/C=C/c1ccc([N+](=O)[O-])cc1)CCCO | 103.2 |
| COCCN(C)/C=C/c1ccc([N+](=O)[O-])cc1 | 113.9 |
| COC/C=C/N(C)Cc1ccc([N+](=O)[O-])cc1 | 119.4 |

### C10H11NO5 (±0.7 kcal/mol)

| isomer | relative enthalpy (kcal/mol) |
| --- | --- |
| NC(=O)COC(=O)OCOc1ccccc1 | 0.0 |
| CC(=O)NCC(=O)OC(=O)Cc1ccco1 | 5.2 |
| CC(=O)CC(O)(O)c1ccc([N+](=O)[O-])cc1 | 62.1 |
| COc1ccc([C@@H](C[N+](=O)[O-])C(=O)O)cc1 | 65.4 |
| O=C(O)CCOCc1ccc([N+](=O)[O-])cc1 | 66.6 |
| O=C(CCO)OCc1ccc([N+](=O)[O-])cc1 | 67.1 |
| CC(=O)O[C@@H](COc1ccccc1)[N+](=O)[O-] | 73.9 |
| O=C(Cc1ccc([N+](=O)[O-])cc1)[C@@H](O)CO | 75.1 |
| O=C(COc1ccccc1)C[C@@H](O)[N+](=O)[O-] | 82.0 |
| CO[C@@](O)(C=O)Cc1ccc([N+](=O)[O-])cc1 | 83.9 |
| COc1ccc([C@@H](O)C(=O)C[N+](=O)[O-])cc1 | 87.8 |
| COc1cc([N+](=O)[O-])cc(CCO)c1C=O | 90.8 |

### C5H10O3Si (±0.19 kcal/mol)

| isomer | relative enthalpy (kcal/mol) |
| --- | --- |
| O=C(O)CCO/C=C/[SiH3] | 0.0 |
| O=C(O)CCO/C=C\[SiH3] | 2.3 |

### C5H7ClN2O (±0.4 kcal/mol)

| isomer | relative enthalpy (kcal/mol) |
| --- | --- |
| CNc1cc(O)[nH]c1Cl | 0.0 |
| CC(=O)N/C=C\C=N\Cl | 3.1 |
| CC(=O)N/N=C/C=C\Cl | 7.1 |
| COCc1cc(Cl)n[nH]1 | 8.1 |

### C9H12N2O2 (±0.2 kcal/mol)

| isomer | relative enthalpy (kcal/mol) |
| --- | --- |
| COc1ccc(C/C(N)=N/O)cc1 | 0.0 |
| COc1ccc(C/C(N)=N\O)cc1 | 4.5 |